# Geometry, computed (gas phase, Å, at the energy minimum)

21
C7H10F2O2
H 1.17 -1.67 0.87
H 0.22 2.99 1.11
H 0.42 1.86 -0.92
C -1.40 1.57 0.97
C 1.81 -0.98 -1.02
C 0.20 -2.85 -0.58
O -0.19 2.60 -0.89
O 1.88 0.16 -1.39
H -1.79 1.80 1.97
H -2.24 1.38 0.31
H 2.58 -1.72 -1.31
C 0.70 -1.50 -0.10
H 0.20 0.31 1.84
F 1.25 -3.71 -0.71
H -1.27 3.65 0.44
H -0.32 -2.81 -1.53
C -0.39 -0.49 0.01
H -1.06 -0.40 -0.84
F -0.64 -3.38 0.34
C -0.62 2.78 0.44
C -0.49 0.38 1.01
SMILES: O=C[C@@H](/C=C/CCO)C(F)F